Effects of one substituent (calculated, gas phase, 298.15 K, machine-learned potential, ±0.02 eV)

Hydration of the carbonyl group with O:

| substituent | molecule | product | reaction enthalpy (eV) |
| --- | --- | --- | --- |
| cyano | N#CC(O)C(=O)CO | N#CC(O)C(O)(O)CO | -0.451 |
| phenoxy | O=C(CO)C(O)Oc1ccccc1 | OCC(O)(O)C(O)Oc1ccccc1 | -0.438 |
| methoxy | COC(O)C(=O)CO | COC(O)C(O)(O)CO | -0.420 |
| trifluoromethoxy | O=C(CO)C(O)OC(F)(F)F | OCC(O)(O)C(O)OC(F)(F)F | -0.402 |
| chloromethyl | O=C(CO)C(O)CCl | OCC(O)(O)C(O)CCl | -0.370 |
| 2-thienyl | O=C(CO)C(O)c1cccs1 | OCC(O)(O)C(O)c1cccs1 | -0.363 |
| fluoromethyl | O=C(CO)C(O)CF | OCC(O)(O)C(O)CF | -0.356 |
| H | O=C(CO)CO | OCC(O)(O)CO | -0.347 |
| 4-(trifluoromethyl)phenyl | O=C(CO)C(O)c1ccc(C(F)(F)F)cc1 | OCC(O)(O)C(O)c1ccc(C(F)(F)F)cc1 | -0.336 |
| 4-fluorophenyl | O=C(CO)C(O)c1ccc(F)cc1 | OCC(O)(O)C(O)c1ccc(F)cc1 | -0.332 |
| 4-methylphenyl | Cc1ccc(C(O)C(=O)CO)cc1 | Cc1ccc(C(O)C(O)(O)CO)cc1 | -0.320 |
| carboxy | O=C(O)C(O)C(=O)CO | O=C(O)C(O)C(O)(O)CO | -0.303 |
| trifluoromethyl | O=C(CO)C(O)C(F)(F)F | OCC(O)(O)C(O)C(F)(F)F | -0.301 |
| isopropenyl | C=C(C)C(O)C(=O)CO | C=C(C)C(O)C(O)(O)CO | -0.294 |
| benzyl | O=C(CO)C(O)Cc1ccccc1 | OCC(O)(O)C(O)Cc1ccccc1 | -0.291 |
| dihydroxyboryl | O=C(CO)C(O)B(O)O | OCC(O)(O)C(O)B(O)O | -0.261 |
| ethyl | CCC(O)C(=O)CO | CCC(O)C(O)(O)CO | -0.227 |

Proton affinity:

| substituent | molecule | product | proton affinity (eV) |
| --- | --- | --- | --- |
| nitro | O=[N+]([O-])c1ccnc(C(F)(F)F)n1 | O=[N+]([O-])c1ccnc(C(F)(F)F)[nH+]1 | 8.286 |
| fluoro | Fc1ccnc(C(F)(F)F)n1 | Fc1ccnc(C(F)(F)F)[nH+]1 | 8.380 |
| acetyl | CC(=O)c1ccnc(C(F)(F)F)n1 | CC(=O)c1ccnc(C(F)(F)F)[nH+]1 | 8.858 |
| methoxy | COc1ccnc(C(F)(F)F)n1 | COc1ccnc(C(F)(F)F)[nH+]1 | 8.923 |
| methylthio | CSc1ccnc(C(F)(F)F)n1 | CSc1ccnc(C(F)(F)F)[nH+]1 | 8.997 |
| methoxycarbonyl | COC(=O)c1ccnc(C(F)(F)F)n1 | COC(=O)c1ccnc(C(F)(F)F)[nH+]1 | 9.013 |
| cyclopropyl | FC(F)(F)c1nccc(C2CC2)n1 | FC(F)(F)c1nccc(C2CC2)[nH+]1 | 9.127 |
| phenyl | FC(F)(F)c1nccc(-c2ccccc2)n1 | FC(F)(F)c1nccc(-c2ccccc2)[nH+]1 | 9.209 |
| dimethylphosphino | CP(C)c1ccnc(C(F)(F)F)n1 | CP(C)c1ccnc(C(F)(F)F)[nH+]1 | 9.221 |
| carboxymethyl | O=C(O)Cc1ccnc(C(F)(F)F)n1 | O=C(O)Cc1ccnc(C(F)(F)F)[nH+]1 | 9.234 |
| aminomethyl | NCc1ccnc(C(F)(F)F)n1 | NCc1ccnc(C(F)(F)F)[nH+]1 | 9.384 |